Enthalpies of isomers of C15H13N, computed (isolated molecules, 298.15 K, ±1.1 kJ/mol):

isomer: relative enthalpy (kJ/mol)
C=C(/C=C/c1ccccc1)c1ccncc1: 0.0
C=C(/C=C\c1ccccc1)c1ccncc1: 12.1